# Bond strengths, computed (gas phase, 298.15 K, machine-learned potential, ±0.02 eV)

## CCC=Cc1cccc(C)c1

bond	radicals formed	bond dissociation enthalpy (eV)
C-C	[CH]=CCC + Cc1c[c]ccc1	5.060
C-H	CCC=Cc1cc[c]c(C)c1 + hydrogen atom ([H])	4.891
C-H	CCC=Cc1c[c]cc(C)c1 + hydrogen atom ([H])	4.871
C-H	CCC=Cc1[c]ccc(C)c1 + hydrogen atom ([H])	4.867
C-H	CCC=Cc1[c]c(C)ccc1 + hydrogen atom ([H])	4.851
C-H	CC[C]=Cc1cccc(C)c1 + hydrogen atom ([H])	4.677
C-H	CCC=[C]c1cccc(C)c1 + hydrogen atom ([H])	4.502
C-C	CCC=Cc1c[c]ccc1 + methyl radical ([CH3])	4.466
C-H	[CH2]CC=Cc1cccc(C)c1 + hydrogen atom ([H])	4.406
C-C	ethyl radical ([CH2]C) + [CH]=Cc1cccc(C)c1	4.348
C-H	[CH2]c1cccc(C=CCC)c1 + hydrogen atom ([H])	3.879
C-H	C[CH]C=Cc1cccc(C)c1 + hydrogen atom ([H])	3.459
C-C	methyl radical ([CH3]) + [CH2]C=Cc1cccc(C)c1	3.058

## CCC=Cc1cccc(C2CC2)c1

bond	radicals formed	bond dissociation enthalpy (eV)
C-C	[CH]=CCC + [c]1cccc(C2CC2)c1	5.061
C-H	CCC=Cc1[c]ccc(C2CC2)c1 + hydrogen atom ([H])	4.912
C-H	CCC=Cc1c[c]cc(C2CC2)c1 + hydrogen atom ([H])	4.878
C-H	CCC=Cc1cc[c]c(C2CC2)c1 + hydrogen atom ([H])	4.875
C-C	CCC=Cc1c[c]ccc1 + [CH]1CC1	4.873
C-H	CCC=Cc1[c]c(C2CC2)ccc1 + hydrogen atom ([H])	4.830
C-H	CCC=Cc1cccc(C2[CH]C2)c1 + hydrogen atom ([H])	4.722
C-H	CC[C]=Cc1cccc(C2CC2)c1 + hydrogen atom ([H])	4.669
C-H	CCC=[C]c1cccc(C2CC2)c1 + hydrogen atom ([H])	4.511
C-H	[CH2]CC=Cc1cccc(C2CC2)c1 + hydrogen atom ([H])	4.404
C-C	ethyl radical ([CH2]C) + [CH]=Cc1cccc(C2CC2)c1	4.347
C-H	CCC=Cc1cccc([C]2CC2)c1 + hydrogen atom ([H])	4.229
C-H	C[CH]C=Cc1cccc(C2CC2)c1 + hydrogen atom ([H])	3.500
C-C	methyl radical ([CH3]) + [CH2]C=Cc1cccc(C2CC2)c1	3.094

## CCC=Cc1cccc(C=O)c1

bond	radicals formed	bond dissociation enthalpy (eV)
C-C	[CH]=CCC + O=Cc1c[c]ccc1	5.087
C-H	CCC=Cc1cc[c]c(C=O)c1 + hydrogen atom ([H])	4.932
C-H	CCC=Cc1c[c]cc(C=O)c1 + hydrogen atom ([H])	4.892
C-H	CCC=Cc1[c]c(C=O)ccc1 + hydrogen atom ([H])	4.890
C-H	CCC=Cc1[c]ccc(C=O)c1 + hydrogen atom ([H])	4.860
C-H	CC[C]=Cc1cccc(C=O)c1 + hydrogen atom ([H])	4.670
C-H	CCC=[C]c1cccc(C=O)c1 + hydrogen atom ([H])	4.513
C-H	[CH2]CC=Cc1cccc(C=O)c1 + hydrogen atom ([H])	4.412
C-C	ethyl radical ([CH2]C) + [CH]=Cc1cccc(C=O)c1	4.358
C-C	CCC=Cc1c[c]ccc1 + formyl radical ([CH]=O)	4.297
C-H	CCC=Cc1cccc([C]=O)c1 + hydrogen atom ([H])	3.943
C-H	C[CH]C=Cc1cccc(C=O)c1 + hydrogen atom ([H])	3.507
C-C	methyl radical ([CH3]) + [CH2]C=Cc1cccc(C=O)c1	3.071

## CCC=Cc1cccc(CO)c1

bond	radicals formed	bond dissociation enthalpy (eV)
C-C	[CH]=CCC + OCc1c[c]ccc1	5.067
C-H	CCC=Cc1cc[c]c(CO)c1 + hydrogen atom ([H])	4.902
C-H	CCC=Cc1c[c]cc(CO)c1 + hydrogen atom ([H])	4.878
C-H	CCC=Cc1[c]ccc(CO)c1 + hydrogen atom ([H])	4.864
C-H	CCC=Cc1[c]c(CO)ccc1 + hydrogen atom ([H])	4.857
C-H	CC[C]=Cc1cccc(CO)c1 + hydrogen atom ([H])	4.677
O-H	CCC=Cc1cccc(C[O])c1 + hydrogen atom ([H])	4.555
C-H	CCC=[C]c1cccc(CO)c1 + hydrogen atom ([H])	4.506
C-H	[CH2]CC=Cc1cccc(CO)c1 + hydrogen atom ([H])	4.408
C-C	ethyl radical ([CH2]C) + [CH]=Cc1cccc(CO)c1	4.397
C-C	CCC=Cc1c[c]ccc1 + [CH2]O	4.293
C-H	CCC=Cc1cccc([CH]O)c1 + hydrogen atom ([H])	3.610
C-O	[CH2]c1cccc(C=CCC)c1 + hydroxyl radical ([OH])	3.526
C-H	C[CH]C=Cc1cccc(CO)c1 + hydrogen atom ([H])	3.500
C-C	methyl radical ([CH3]) + [CH2]C=Cc1cccc(CO)c1	3.064

## CCC=Cc1cccc(O)c1

bond	radicals formed	bond dissociation enthalpy (eV)
C-C	[CH]=CCC + Oc1c[c]ccc1	5.070
C-H	CCC=Cc1cc[c]c(O)c1 + hydrogen atom ([H])	4.924
C-H	CCC=Cc1[c]ccc(O)c1 + hydrogen atom ([H])	4.903
C-H	CCC=Cc1[c]c(O)ccc1 + hydrogen atom ([H])	4.887
C-H	CCC=Cc1c[c]cc(O)c1 + hydrogen atom ([H])	4.882
C-O	CCC=Cc1c[c]ccc1 + hydroxyl radical ([OH])	4.828
C-H	CC[C]=Cc1cccc(O)c1 + hydrogen atom ([H])	4.673
C-H	CCC=[C]c1cccc(O)c1 + hydrogen atom ([H])	4.481
C-H	[CH2]CC=Cc1cccc(O)c1 + hydrogen atom ([H])	4.406
C-C	ethyl radical ([CH2]C) + [CH]=Cc1cccc(O)c1	4.345
O-H	CCC=Cc1cccc([O])c1 + hydrogen atom ([H])	3.786
C-H	C[CH]C=Cc1cccc(O)c1 + hydrogen atom ([H])	3.499
C-C	methyl radical ([CH3]) + [CH2]C=Cc1cccc(O)c1	3.058

## CCC=Cc1cccc(S)c1

bond	radicals formed	bond dissociation enthalpy (eV)
C-C	[CH]=CCC + Sc1c[c]ccc1	5.069
C-H	CCC=Cc1[c]ccc(S)c1 + hydrogen atom ([H])	4.924
C-H	CCC=Cc1cc[c]c(S)c1 + hydrogen atom ([H])	4.906
C-H	CCC=Cc1[c]c(S)ccc1 + hydrogen atom ([H])	4.884
C-H	CCC=Cc1c[c]cc(S)c1 + hydrogen atom ([H])	4.876
C-H	CC[C]=Cc1cccc(S)c1 + hydrogen atom ([H])	4.668
C-H	CCC=[C]c1cccc(S)c1 + hydrogen atom ([H])	4.480
C-H	[CH2]CC=Cc1cccc(S)c1 + hydrogen atom ([H])	4.407
C-C	ethyl radical ([CH2]C) + [CH]=Cc1cccc(S)c1	4.352
C-S	CCC=Cc1c[c]ccc1 + sulfanyl radical ([SH])	3.798
C-H	C[CH]C=Cc1cccc(S)c1 + hydrogen atom ([H])	3.503
S-H	CCC=Cc1cccc([S])c1 + hydrogen atom ([H])	3.479
C-C	methyl radical ([CH3]) + [CH2]C=Cc1cccc(S)c1	3.062

## CCC=Cc1cccc(SC)c1

bond	radicals formed	bond dissociation enthalpy (eV)
C-C	[CH]=CCC + CSc1c[c]ccc1	5.066
C-H	CCC=Cc1[c]ccc(SC)c1 + hydrogen atom ([H])	4.887
C-H	CCC=Cc1cc[c]c(SC)c1 + hydrogen atom ([H])	4.882
C-H	CCC=Cc1c[c]cc(SC)c1 + hydrogen atom ([H])	4.872
C-H	CCC=Cc1[c]c(SC)ccc1 + hydrogen atom ([H])	4.829
C-H	CC[C]=Cc1cccc(SC)c1 + hydrogen atom ([H])	4.670
C-H	CCC=[C]c1cccc(SC)c1 + hydrogen atom ([H])	4.559
C-H	[CH2]CC=Cc1cccc(SC)c1 + hydrogen atom ([H])	4.404
C-C	ethyl radical ([CH2]C) + [CH]=Cc1cccc(SC)c1	4.345
C-H	[CH2]Sc1cccc(C=CCC)c1 + hydrogen atom ([H])	4.066
C-S	CCC=Cc1c[c]ccc1 + C[S]	3.741
C-H	C[CH]C=Cc1cccc(SC)c1 + hydrogen atom ([H])	3.502
C-C	methyl radical ([CH3]) + [CH2]C=Cc1cccc(SC)c1	3.057
C-S	CCC=Cc1cccc([S])c1 + methyl radical ([CH3])	2.912

## CCC=Cc1cccc([N+](=O)[O-])c1

bond	radicals formed	bond dissociation enthalpy (eV)
C-C	[CH]=CCC + O=[N+]([O-])c1c[c]ccc1	5.121
C-H	CCC=Cc1cc[c]c([N+](=O)[O-])c1 + hydrogen atom ([H])	5.025
C-H	CCC=Cc1[c]c([N+](=O)[O-])ccc1 + hydrogen atom ([H])	4.976
C-H	CCC=Cc1c[c]cc([N+](=O)[O-])c1 + hydrogen atom ([H])	4.918
C-H	CCC=Cc1[c]ccc([N+](=O)[O-])c1 + hydrogen atom ([H])	4.886
C-H	CC[C]=Cc1cccc([N+](=O)[O-])c1 + hydrogen atom ([H])	4.681
C-H	CCC=[C]c1cccc([N+](=O)[O-])c1 + hydrogen atom ([H])	4.504
C-H	[CH2]CC=Cc1cccc([N+](=O)[O-])c1 + hydrogen atom ([H])	4.418
C-C	ethyl radical ([CH2]C) + [CH]=Cc1cccc([N+](=O)[O-])c1	4.373
C-H	C[CH]C=Cc1cccc([N+](=O)[O-])c1 + hydrogen atom ([H])	3.508
C-N	CCC=Cc1c[c]ccc1 + O=[N+][O-]	3.201
C-C	methyl radical ([CH3]) + [CH2]C=Cc1cccc([N+](=O)[O-])c1	3.082